## Bond strengths, calculated (gas phase, 298.15 K, ±0.5 kcal/mol)

### OCCCCCCC1CC1

bond: radicals formed; bond dissociation enthalpy (kcal/mol)
C-H: OCCCCCCC1[CH]C1 + [H]; 108.8
C-H: OCCCCCC[C]1CC1 + [H]; 106.2
O-H: [O]CCCCCCC1CC1 + [H]; 104.6
C-H: OC[CH]CCCCC1CC1 + [H]; 99.9
C-H: OCC[CH]CCCC1CC1 + [H]; 99.4
C-H: OCCCC[CH]CC1CC1 + [H]; 99.1
C-H: OCCC[CH]CCC1CC1 + [H]; 98.9
C-C: [CH2]CCCCCO + [CH]1CC1; 98.2
C-H: OCCCCC[CH]C1CC1 + [H]; 97.9
C-H: O[CH]CCCCCC1CC1 + [H]; 95.0
C-O: [OH] + [CH2]CCCCCC1CC1; 94.5
C-C: [CH2]CO + [CH2]CCCC1CC1; 89.1
C-C: [CH2]CCCO + [CH2]CC1CC1; 89.0
C-C: [CH2]CCO + [CH2]CCC1CC1; 88.9
C-C: [CH2]CCCCO + [CH2]C1CC1; 86.2
C-C: [CH2]O + [CH2]CCCCC1CC1; 86.2

### C=C=CCc1ccc(Cl)cc1

C-H: C=C=CCc1c[c]c(Cl)cc1 + [H]; 114.2
C-H: C=C=CCc1[c]cc(Cl)cc1 + [H]; 112.8
C-Cl: C=C=CCc1cc[c]cc1 + [Cl]; 97.2
C-C: [CH2]C=C=C + Clc1cc[c]cc1; 90.5
C-H: [CH]=C=CCc1ccc(Cl)cc1 + [H]; 90.1
C-H: C=C=[C]Cc1ccc(Cl)cc1 + [H]; 88.6
C-H: C=C=C[CH]c1ccc(Cl)cc1 + [H]; 80.3
C-C: [CH]=C=C + [CH2]c1ccc(Cl)cc1; 67.0

### BrC1CO1

C-H: BrC1[CH]O1 + [H]; 104.3
C-H: Br[C]1CO1 + [H]; 101.6
C-Br: [Br] + [CH]1CO1; 74.2

### CC(=O)OCNC(=O)C(N)c1ccc(Cl)cc1

C-H: CC(=O)OCNC(=O)C(N)c1c[c]c(Cl)cc1 + [H]; 114.5
C-H: CC(=O)OCNC(=O)C(N)c1[c]cc(Cl)cc1 + [H]; 113.0
N-H: CC(=O)OC[N]C(=O)C(N)c1ccc(Cl)cc1 + [H]; 111.9
N-H: CC(=O)OCNC(=O)C([NH])c1ccc(Cl)cc1 + [H]; 101.6
C-N: [CH2]OC(C)=O + [NH]C(=O)C(N)c1ccc(Cl)cc1; 101.5
C-N: CC(=O)OC[NH] + NC([C]=O)c1ccc(Cl)cc1; 101.4
C-O: C[C]=O + NC(C(=O)NC[O])c1ccc(Cl)cc1; 100.4
C-H: [CH2]C(=O)OCNC(=O)C(N)c1ccc(Cl)cc1 + [H]; 98.7
C-H: CC(=O)O[CH]NC(=O)C(N)c1ccc(Cl)cc1 + [H]; 98.0
C-Cl: CC(=O)OCNC(=O)C(N)c1cc[c]cc1 + [Cl]; 96.2
C-C: [CH3] + NC(C(=O)NCO[C]=O)c1ccc(Cl)cc1; 94.5
C-C: CC(=O)OCNC(=O)[CH]N + Clc1cc[c]cc1; 89.1
C-O: CC([O])=O + [CH2]NC(=O)C(N)c1ccc(Cl)cc1; 85.4
C-H: CC(=O)OCNC(=O)[C](N)c1ccc(Cl)cc1 + [H]; 75.9
C-N: CC(=O)OCNC(=O)[CH]c1ccc(Cl)cc1 + [NH2]; 72.1
C-C: CC(=O)OCN[C]=O + N[CH]c1ccc(Cl)cc1; 70.5

### NC(S)Cc1ccc(F)cc1

C-F: NC(S)Cc1cc[c]cc1 + [F]; 126.3
C-H: NC(S)Cc1c[c]c(F)cc1 + [H]; 114.4
C-H: NC(S)Cc1[c]cc(F)cc1 + [H]; 112.8
C-C: [CH2]C(N)S + Fc1cc[c]cc1; 103.5
N-H: [NH]C(S)Cc1ccc(F)cc1 + [H]; 99.6
C-H: NC(S)[CH]c1ccc(F)cc1 + [H]; 89.0
C-H: N[C](S)Cc1ccc(F)cc1 + [H]; 88.6
S-H: NC([S])Cc1ccc(F)cc1 + [H]; 86.7
C-N: [NH2] + Fc1ccc(C[CH]S)cc1; 81.8
C-C: N[CH]S + [CH2]c1ccc(F)cc1; 69.1
C-S: N[CH]Cc1ccc(F)cc1 + [SH]; 68.9